# Vibrations (calculated, gas phase, harmonic)

## CSc1ccc(Cl)cn1, C6H6ClNS

Frequencies (harmonic, cm-1): 68, 94, 162, 173, 272, 296, 325, 402, 415, 493, 551, 638, 743, 745, 784, 835, 941, 981, 985, 991, 1026, 1126, 1148, 1166, 1257, 1301, 1360, 1386, 1465, 1480, 1489, 1590, 1621, 3063, 3161, 3166, 3191, 3197, 3214
Zero-point energy: 283 kJ/mol
Entropy at 298.15 K (vibrations below 60 cm^-1 counted as 60): 390.6 J/(mol K)
Rotational constants (GHz): 4.079, 0.565, 0.498

## O=C(Br)CC(=O)c1cccs1, C7H5BrO2S

Frequencies (harmonic, cm-1): 20, 50, 71, 110, 163, 172, 305, 325, 366, 451, 458, 513, 556, 580, 629, 686, 738, 738, 771, 866, 880, 932, 945, 995, 1050, 1085, 1103, 1192, 1271, 1283, 1318, 1391, 1455, 1457, 1559, 1730, 1838, 3071, 3144, 3217, 3232, 3252
Zero-point energy: 275 kJ/mol
Entropy at 298.15 K (vibrations below 60 cm^-1 counted as 60): 438.1 J/(mol K)
Rotational constants (GHz): 1.254, 0.416, 0.387

## C=C(/C=C\C(C)C)CC, C9H16

Frequencies (harmonic, cm-1): 30, 59, 89, 149, 158, 222, 227, 249, 274, 323, 343, 396, 426, 467, 621, 657, 732, 774, 804, 813, 873, 917, 934, 939, 968, 975, 1002, 1027, 1082, 1099, 1137, 1156, 1197, 1262, 1270, 1303, 1336, 1354, 1358, 1399, 1412, 1416, 1444, 1458, 1490, 1493, 1496, 1504, 1509, 1514, 1516, 1683, 1692, 3026, 3026, 3028, 3038, 3066, 3082, 3098, 3105, 3112, 3114, 3115, 3116, 3120, 3137, 3143, 3234
Zero-point energy: 596 kJ/mol
Entropy at 298.15 K (vibrations below 60 cm^-1 counted as 60): 432.0 J/(mol K)
Rotational constants (GHz): 2.526, 0.910, 0.794

## CSc1ncc(C#N)cn1, C6H5N3S

Frequencies (harmonic, cm-1): 68, 106, 124, 171, 208, 221, 338, 401, 404, 454, 543, 548, 605, 654, 745, 789, 826, 969, 984, 995, 995, 1051, 1189, 1220, 1263, 1279, 1363, 1408, 1440, 1468, 1481, 1558, 1634, 2283, 3064, 3162, 3170, 3187, 3188
Zero-point energy: 272 kJ/mol
Entropy at 298.15 K (vibrations below 60 cm^-1 counted as 60): 397.8 J/(mol K)
Rotational constants (GHz): 4.234, 0.600, 0.527

## CC(=O)Oc1ccc(Cl)s1, C6H5ClO2S

Frequencies (harmonic, cm-1): 9, 54, 82, 140, 157, 237, 300, 321, 348, 455, 505, 546, 582, 591, 656, 736, 799, 810, 884, 897, 1018, 1029, 1070, 1088, 1203, 1241, 1246, 1355, 1410, 1480, 1487, 1507, 1590, 1826, 3069, 3145, 3186, 3234, 3288
Zero-point energy: 261 kJ/mol
Entropy at 298.15 K (vibrations below 60 cm^-1 counted as 60): 420.9 J/(mol K)
Rotational constants (GHz): 3.552, 0.463, 0.411

## C=Cc1cc(SCF)cnc1NO, C8H9FN2OS

Frequencies (harmonic, cm-1): 25, 59, 92, 106, 159, 169, 186, 211, 255, 314, 350, 379, 404, 425, 441, 479, 516, 571, 631, 644, 691, 705, 750, 800, 865, 927, 938, 958, 961, 965, 1024, 1030, 1051, 1067, 1149, 1218, 1266, 1271, 1287, 1338, 1352, 1357, 1395, 1406, 1464, 1478, 1489, 1558, 1605, 1626, 1675, 3074, 3147, 3152, 3166, 3189, 3192, 3257, 3521, 3556
Zero-point energy: 433 kJ/mol
Entropy at 298.15 K (vibrations below 60 cm^-1 counted as 60): 468.4 J/(mol K)
Rotational constants (GHz): 1.223, 0.403, 0.329